Conformers (computed, gas phase, atoms numbered as in the SMILES, hydrogens last, from a machine-learned potential, ±0.4 kJ/mol)

**C=C[C@H](C#N)OC/C=C\OC(C)=O**

conformer: shape, relative energy (kJ/mol)
- 1: C1-C2-C3-C4 -4°; C2-C3-O6-C7 -173°; C3-O6-C7-C8 64°; O6-C7-C8-C9 -104°; C8-C9-O10-C11 168°, 0.00
- 2: C1-C2-C3-C4 -117°; C2-C3-O6-C7 -177°; C3-O6-C7-C8 65°; O6-C7-C8-C9 -105°; C8-C9-O10-C11 169°, 1.64
- 3: C1-C2-C3-C4 0°; C2-C3-O6-C7 67°; C3-O6-C7-C8 -173°; O6-C7-C8-C9 -123°; C8-C9-O10-C11 179°, 9.44
- 4: C1-C2-C3-C4 -4°; C2-C3-O6-C7 -169°; C3-O6-C7-C8 179°; O6-C7-C8-C9 -122°; C8-C9-O10-C11 177°, 9.92
- 5: C1-C2-C3-C4 1°; C2-C3-O6-C7 63°; C3-O6-C7-C8 131°; O6-C7-C8-C9 -111°; C8-C9-O10-C11 166°, 10.33

**CCCC(=O)OC(=O)CS(C)(=O)=O**

- 1: C1-C2-C3-C4 178°; C2-C3-C4-O5 -1°; C3-C4-O6-C7 157°; C4-O6-C7-O8 154°; O6-C7-C9-S10 -63°, 0.00
- 2: C1-C2-C3-C4 70°; C2-C3-C4-O5 17°; C3-C4-O6-C7 -159°; C4-O6-C7-O8 -149°; O6-C7-C9-S10 62°, 0.39
- 3: C1-C2-C3-C4 -69°; C2-C3-C4-O5 -16°; C3-C4-O6-C7 180°; C4-O6-C7-O8 64°; O6-C7-C9-S10 72°, 2.05
- 4: C1-C2-C3-C4 -57°; C2-C3-C4-O5 126°; C3-C4-O6-C7 -66°; C4-O6-C7-O8 -3°; O6-C7-C9-S10 -110°, 2.45
- 5: C1-C2-C3-C4 179°; C2-C3-C4-O5 -4°; C3-C4-O6-C7 -164°; C4-O6-C7-O8 -142°; O6-C7-C9-S10 54°, 5.83

**NC[C@H](O)/C=C\C(=O)CC(=O)O**

- 1: H13-N1-C2-C3 161°; N1-C2-C3-O4 -55°; C2-C3-O4-H18 40°; C2-C3-C5-C6 -83°; C5-C6-C7-O8 10°; hydrogen bond O4-H···N1 2.17 Å, 0.00
- 2: H13-N1-C2-C3 -156°; N1-C2-C3-O4 52°; C2-C3-O4-H18 -35°; C2-C3-C5-C6 -86°; C5-C6-C7-O8 13°; hydrogen bond O4-H···N1 2.14 Å; hydrogen bond O12-H···O8 1.72 Å, 0.28
- 3: H13-N1-C2-C3 -156°; N1-C2-C3-O4 52°; C2-C3-O4-H18 -36°; C2-C3-C5-C6 -85°; C5-C6-C7-O8 12°; hydrogen bond O4-H···N1 2.15 Å; hydrogen bond O12-H···O8 1.72 Å, 0.48
- 4: H13-N1-C2-C3 84°; N1-C2-C3-O4 54°; C2-C3-O4-H18 -37°; C2-C3-C5-C6 -83°; C5-C6-C7-O8 12°; hydrogen bond O4-H···N1 2.16 Å, 2.12
- 5: H13-N1-C2-C3 59°; N1-C2-C3-O4 -64°; C2-C3-O4-H18 165°; C2-C3-C5-C6 -169°; C5-C6-C7-O8 -17°; hydrogen bond O4-H···O8 2.04 Å; hydrogen bond O12-H···O8 1.74 Å, 4.96